Conformers of COC(=O)[C@@H]1C[C@@H]1[N+](=O)[O-] (calculated, isolated molecules, atoms numbered as in the SMILES, hydrogens last, ±0.4 kJ/mol)

conformer: shape | energy above the lowest (kJ/mol)
1: C1-O2-C3-O4 3°; O2-C3-C5-C6 144°; C6-C7-N8-O9 148° | 0.0
2: C1-O2-C3-O4 1°; O2-C3-C5-C6 -159°; C6-C7-N8-O9 -147° | 2.6
3: C1-O2-C3-O4 -4°; O2-C3-C5-C6 27°; C6-C7-N8-O9 -151° | 4.7
4: C1-O2-C3-O4 175°; O2-C3-C5-C6 152°; C6-C7-N8-O9 148° | 33.0